## Geometry, calculated (gas phase, Å, at the energy minimum)

20
C8H10N2
C 0.8013 -0.4869 -1.9656
H -1.2383 1.9910 1.9880
H -0.2741 -1.7197 2.3065
H 2.2237 0.7210 -3.1752
H 1.4740 1.6016 -1.7555
H -1.1995 -0.4007 3.9282
N -0.1469 -1.1814 1.4704
C 0.0390 0.3944 -2.9216
C -0.4698 0.1286 1.3005
C 0.3838 -1.6338 0.2842
C -1.0580 0.9777 2.3188
C 0.3579 -0.5592 -0.5652
C -1.3680 0.6045 3.5644
H 0.7193 -2.6461 0.1534
H -1.8019 1.3061 4.2597
H -0.7932 0.9370 -2.5002
N -0.1750 0.5321 0.0787
C 1.4098 0.7960 -2.4706
H -0.0862 0.0459 -3.9351
H 1.2021 -1.4081 -2.3636

Structure: C=Cc1nc(C2CC2)c[nH]1

47
C18H24N2O3
C -0.2510 -2.3762 1.9617
C 4.2367 1.9281 0.0082
O 4.4171 0.7668 0.8086
H -6.2502 2.2813 -3.1135
C -4.4802 1.8004 -2.0004
H 0.4751 0.3376 -1.5028
H 2.2192 -0.8617 -0.9826
H -6.8333 -0.0850 -3.5404
C -3.9925 -0.5566 -1.7515
C 0.2781 -1.3652 0.9564
C 2.9263 1.8819 -0.7847
H -0.0014 -2.8281 4.0626
H -0.1172 -1.0983 3.6908
H -0.0484 -1.6253 -0.0540
C 0.2841 -2.0579 3.3494
H -3.3524 -1.3324 -1.3591
H -1.3413 -2.3502 1.9630
H -5.3929 -1.8918 -2.6629
H 1.8063 -0.0327 2.7905
C -3.6702 0.7804 -1.5163
N -2.5271 1.2062 -0.7691
C 0.5285 1.0636 -0.6871
C 1.8065 -1.3208 1.0459
H 4.3568 -1.2454 0.6751
O 1.7015 -2.0162 3.3594
H 3.0896 1.4621 -1.7811
N -1.7581 0.2886 -0.4322
H 4.2318 2.7630 0.7067
H 5.0922 2.0458 -0.6655
H -4.2029 2.8242 -1.7930
C 2.1961 -1.0099 2.4887
H -0.8760 1.7193 0.8202
C -5.9465 0.1608 -2.9736
H 3.2758 -1.0002 2.6160
C -5.1328 -0.8590 -2.4792
H 1.8355 1.4008 0.9810
C 2.4543 -0.4199 -0.0062
C 1.9119 1.0211 -0.0415
H 0.0735 -3.3764 1.6695
H 0.3319 2.0423 -1.1291
H 2.5512 2.8964 -0.9252
O -0.2859 -0.1035 1.3334
H 2.1569 -2.3411 0.8500
C -0.5968 0.7965 0.3112
C 3.9875 -0.3877 0.1149
H 4.4526 -0.4161 -0.8773
C -5.6198 1.4898 -2.7348

Structure: c1ccc(/N=N/[C@@H]2C[C@@H]3CCOC[C@H]3[C@H]3COCC[C@H]3O2)cc1

26
C7H15NO3
C -1.8052 -0.3428 0.9357
C -0.2371 -2.2381 1.3371
O 1.5399 1.0747 -1.0558
H -0.3482 -1.7689 -2.3816
C 0.5371 0.1045 1.6696
H -1.5999 -0.9853 -1.7159
C -0.3535 -0.8046 0.8242
H 0.1114 3.2525 -0.9048
H 1.0995 -1.2662 -0.6860
H 1.5912 -0.1483 1.5482
O 1.0462 3.3356 -0.6904
H 1.3877 2.4899 -2.5335
C 0.1168 -0.7946 -0.6549
H -0.8226 -2.9170 0.7209
H -0.5993 -2.2940 2.3641
H -1.9394 0.6649 0.5429
H 2.7772 2.6188 -1.4009
H -2.4734 -1.0173 0.4014
H 0.8027 -2.5699 1.3278
C 0.2813 0.6263 -1.1612
H -2.1044 -0.3411 1.9842
H 0.4137 1.1566 1.4108
C 1.7141 2.4358 -1.4957
H 0.2784 -0.0125 2.7221
N -0.7928 -1.5574 -1.4982
O -0.6216 1.2983 -1.6101

Structure: CC(C)(C)[C@@H](N)C(=O)OCO

42
C12H18F3N5O3Si
H -3.8370 1.9873 1.3560
C -3.1921 1.1249 1.5313
H -1.5017 1.7916 -1.1092
F -1.3804 0.1561 3.9752
H -0.7598 4.5914 -1.7584
H 1.6640 -3.9410 -1.6412
H -1.4028 3.8581 2.4005
C 0.8587 -1.1900 -0.2173
C -1.1586 2.4525 -0.3047
H -3.4290 0.3705 0.7802
O -1.9015 3.6655 -0.3022
C 2.1501 -3.3284 -2.3970
F -0.0069 -1.3544 4.6497
C -0.2679 0.1282 1.3579
C -0.1195 -0.2843 3.8648
N 2.2582 -3.0519 0.8464
O 1.7225 -2.5022 2.9308
N 1.4465 -3.4234 -3.6191
H 3.1856 -3.6370 -2.5264
H 0.4613 -3.2538 -3.4807
N 0.0555 -0.1758 0.0724
F 0.6710 0.6674 4.3785
N 1.0368 -1.4662 -1.5549
H -0.0950 2.6523 -0.4931
C 1.9864 -2.6253 -4.7077
H 1.4191 -2.8238 -5.6134
C -1.8011 4.3388 -1.5351
H -2.3846 5.2525 -1.4607
O 2.3018 -1.9860 -1.8641
C -0.9240 2.9151 2.6682
H 0.1544 3.0775 2.6675
H -1.2276 2.6450 3.6767
H 3.0190 -2.9228 -4.8846
C 0.2264 -0.6018 2.4429
H 0.8461 -0.6511 -2.1240
H -2.1934 3.7235 -2.3506
C 1.4134 -1.9536 0.8161
H 1.9765 -1.5484 -4.5154
N 2.4702 -3.4030 2.0140
C 1.0958 -1.6512 2.1302
Si -1.4171 1.6612 1.3860
H -3.4192 0.7160 2.5142

Structure: CNCONc1nc([Si](C)(C)COC)c(C(F)(F)F)c2onnc12